Conformers, computed (isolated molecules, atoms numbered as in the SMILES, hydrogens last, from a machine-learned potential, ±0.4 kJ/mol)

**FC(F)[C@H](CCC1SCCCS1)[C@@H]1CCNC1**

conformer: shape | energy above the lowest (kJ/mol)
1: F1-C2-C4-C5 -71°; C2-C4-C5-C6 62°; C4-C5-C6-C7 54°; C5-C6-C7-S8 54°; C2-C4-C13-C14 -72°; C6 on C7 equatorial | 0.0
2: F1-C2-C4-C5 -149°; C2-C4-C5-C6 -84°; C4-C5-C6-C7 64°; C5-C6-C7-S8 56°; C2-C4-C13-C14 -56°; C6 on C7 equatorial | 4.8
3: F1-C2-C4-C5 75°; C2-C4-C5-C6 -71°; C4-C5-C6-C7 -87°; C5-C6-C7-S8 169°; C2-C4-C13-C14 -173°; C6 on C7 equatorial | 6.7
4: F1-C2-C4-C5 70°; C2-C4-C5-C6 174°; C4-C5-C6-C7 -56°; C5-C6-C7-S8 -53°; C2-C4-C13-C14 67°; C6 on C7 axial | 8.9
5: F1-C2-C4-C5 166°; C2-C4-C5-C6 61°; C4-C5-C6-C7 55°; C5-C6-C7-S8 -180°; C2-C4-C13-C14 51°; C6 on C7 axial | 9.3

**N#Cc1c[nH]c2cc(CN)ccc12**

1: C7-C8-C9-N10 -28°; C8-C9-N10-H19 -70° | 0.0
2: C7-C8-C9-N10 -101°; C8-C9-N10-H19 56° | 2.2

**NC(=O)/C=C\[C@H]1C[C@@H]1Oc1ccccc1**

1: H16-N1-C2-O3 -6°; N1-C2-C4-C5 -179°; C4-C5-C6-C7 152°; C7-C8-O9-C10 -151°; C8-O9-C10-C11 -174° | 0.0
2: H16-N1-C2-O3 -9°; N1-C2-C4-C5 36°; C4-C5-C6-C7 158°; C7-C8-O9-C10 -146°; C8-O9-C10-C11 -6° | 0.6
3: H16-N1-C2-O3 -166°; N1-C2-C4-C5 23°; C4-C5-C6-C7 -174°; C7-C8-O9-C10 84°; C8-O9-C10-C11 -179° | 9.6

**O=C(/C=C/c1ccccc1)CCl**

1: O1-C2-C3-C4 0°; C3-C4-C5-C6 -178°; O1-C2-C11-Cl12 134° | 0.0
2: O1-C2-C3-C4 -1°; C3-C4-C5-C6 -7°; O1-C2-C11-Cl12 -140° | 0.2
3: O1-C2-C3-C4 -177°; C3-C4-C5-C6 176°; O1-C2-C11-Cl12 -112° | 2.1

**OC[C@H](CC1CCC1)C(F)(F)F**

1: H13-O1-C2-C3 65°; O1-C2-C3-C4 47°; C2-C3-C4-C5 58°; C3-C4-C5-C6 61°; C2-C3-C9-F10 -60° | 0.0
2: H13-O1-C2-C3 -65°; O1-C2-C3-C4 -157°; C2-C3-C4-C5 177°; C3-C4-C5-C6 -165°; C2-C3-C9-F10 74° | 4.4
3: H13-O1-C2-C3 65°; O1-C2-C3-C4 46°; C2-C3-C4-C5 62°; C3-C4-C5-C6 72°; C2-C3-C9-F10 -179° | 4.4
4: H13-O1-C2-C3 66°; O1-C2-C3-C4 49°; C2-C3-C4-C5 156°; C3-C4-C5-C6 -62°; C2-C3-C9-F10 62° | 5.6
5: H13-O1-C2-C3 -175°; O1-C2-C3-C4 -76°; C2-C3-C4-C5 72°; C3-C4-C5-C6 167°; C2-C3-C9-F10 -177° | 8.1

**OCCc1cccc(Oc2ccccc2)c1**

1: H17-O1-C2-C3 -60°; O1-C2-C3-C4 63°; C2-C3-C4-C5 -91°; C7-C8-O9-C10 -145°; C8-O9-C10-C11 -141° | 0.0
2: H17-O1-C2-C3 -56°; O1-C2-C3-C4 63°; C2-C3-C4-C5 89°; C7-C8-O9-C10 -147°; C8-O9-C10-C11 49° | 0.0
3: H17-O1-C2-C3 -59°; O1-C2-C3-C4 62°; C2-C3-C4-C5 -95°; C7-C8-O9-C10 -42°; C8-O9-C10-C11 -39° | 0.1
4: H17-O1-C2-C3 180°; O1-C2-C3-C4 -179°; C2-C3-C4-C5 -87°; C7-C8-O9-C10 -142°; C8-O9-C10-C11 -143° | 5.0
5: H17-O1-C2-C3 -180°; O1-C2-C3-C4 -180°; C2-C3-C4-C5 -92°; C7-C8-O9-C10 -161°; C8-O9-C10-C11 -118° | 5.3